Geometry, calculated (isolated molecules, Å, at the energy minimum)

26
C8H10N6O2
O -0.840 -0.486 -1.700
C -2.524 0.141 -3.240
H -0.995 3.838 3.007
H -0.677 -0.886 -3.715
C 1.289 0.171 1.930
N 1.556 -2.843 -1.125
N -0.154 2.112 2.177
N 0.600 -0.012 0.790
C 0.678 2.802 4.111
H 2.503 -2.340 0.728
N 1.363 1.711 3.796
C -1.445 -0.867 -2.942
H -0.128 0.646 0.555
O 2.181 -0.514 2.358
N 0.832 1.338 2.639
C 0.147 -1.292 -1.279
N 0.571 -2.365 -1.920
C -0.267 3.053 3.102
H -1.845 -1.877 -2.842
C 1.761 -2.104 -0.010
H -3.016 -0.112 -4.177
C 0.851 -1.074 -0.077
H -3.270 0.147 -2.448
H 0.886 3.342 5.016
H -2.102 1.140 -3.328
H 2.045 -3.669 -1.406

Structure: CCOc1n[nH]cc1NC(=O)n1nccn1

27
C5H11BN4O5S
H -4.972 1.616 -0.582
C 1.117 -1.870 0.519
N 0.646 -0.784 -0.280
C -2.936 0.972 -0.611
N 0.564 1.068 -1.436
O -1.714 1.458 -1.181
H -3.797 2.937 -0.590
N -0.659 -0.395 -0.213
C -4.019 1.949 -0.987
H -0.070 -1.724 3.739
H -4.108 2.022 -2.069
O 3.667 -0.956 -0.948
H -0.291 -0.233 2.961
O 2.101 -2.482 2.830
O 3.422 1.169 -1.957
N 0.007 -1.193 2.885
H 2.737 1.819 -2.148
H -3.134 -0.027 -0.999
C -0.642 0.715 -0.934
H -2.815 0.894 0.470
O 2.113 -0.083 2.117
C 1.367 0.105 -0.993
S 1.481 -1.359 2.204
H 0.377 -2.663 0.560
B 2.902 0.106 -1.306
H 4.591 -0.835 -1.177
H 2.065 -2.227 0.126

Structure: CCOc1nc(B(O)O)n(CS(N)(=O)=O)n1

36
C12H13ClF3N4O2P
H -0.797 2.602 -0.223
H 0.091 2.828 1.292
C -0.880 -3.040 1.234
F -5.971 4.967 1.254
H 6.244 -2.289 -1.821
O 3.901 -1.162 -1.446
H -1.587 -4.860 1.621
H 4.156 -3.061 -0.673
H -2.037 3.375 2.513
N -3.008 3.416 0.707
Cl -1.833 0.505 -1.685
N -1.830 -3.885 1.684
H -2.210 -3.644 2.585
H 5.365 -2.179 -3.350
H -2.404 -0.909 0.101
H 3.279 -2.981 -2.199
O -4.021 4.048 1.469
C 5.420 -2.702 -2.398
F -5.781 2.870 0.754
C 0.830 -1.286 0.270
C -0.835 2.457 0.855
N 1.944 -1.728 -0.358
C 2.523 0.548 -0.611
H 5.624 -3.754 -2.591
C 0.567 0.075 0.418
C -0.079 -2.261 0.775
C -2.010 3.147 1.452
C 4.122 -2.570 -1.645
C 2.783 -0.828 -0.806
N 1.458 0.987 -0.028
F 3.411 1.431 -1.048
P -0.951 0.655 1.256
H -3.147 0.697 0.256
H -4.950 4.305 -0.339
C -5.157 4.066 0.700
C -2.230 0.160 0.023

Structure: CCOc1nc(C#CN)c([P@](CCl)C/C=N/OC(F)F)nc1F

27
C7H8N10OS
H -2.173 -2.035 -4.504
N 1.191 -0.501 3.863
C -1.806 -1.010 -4.495
H -2.613 -0.351 -4.806
N 1.717 -2.621 4.014
O -0.873 0.711 -3.152
C 0.224 1.372 0.032
S 0.231 2.784 -1.915
H -0.991 -0.929 -5.210
C 1.135 -0.975 2.630
N 1.462 -2.302 2.702
H -0.982 3.058 2.319
C 1.536 -3.204 1.707
N -0.335 0.534 -0.887
H -0.511 -1.289 -2.776
N 0.578 2.589 -0.309
N 1.597 -3.977 0.849
C -0.398 1.176 -2.018
N 0.841 -0.412 1.443
N 1.550 -1.541 4.670
H 0.691 1.291 3.353
H -2.134 -0.728 -2.370
N 0.423 1.672 2.451
H 0.455 3.481 1.665
C 0.499 0.852 1.400
N 0.022 3.020 2.454
C -1.337 -0.665 -3.109

Structure: CCOc1nc(/C(=N/c2nnnn2C#N)NN)ns1

43
C15H23N3O2
H -1.532 -0.959 0.900
H 0.236 2.731 -3.566
H 3.882 -4.999 -1.110
C 1.812 -3.212 1.654
C -0.709 0.994 -0.755
H -1.159 0.229 -1.408
C -0.963 -0.097 1.284
H -1.388 1.827 2.092
C -1.033 3.940 -2.350
H -1.279 1.956 -3.164
H 0.983 -4.136 -0.601
O -0.566 -0.007 3.651
H 0.753 2.543 -0.974
H 2.731 -3.819 3.449
C 2.807 -5.125 -1.223
N 0.950 -2.301 1.309
H -2.480 4.939 -1.144
H -1.379 4.463 -3.244
H -3.036 3.405 -1.775
C -1.853 1.125 1.399
H -2.572 3.565 0.740
H -0.212 4.538 -1.941
C 0.219 1.837 -1.613
H 2.337 -3.039 -0.875
C -0.312 -0.528 2.583
O 2.415 -4.114 0.883
C 2.063 -4.028 -0.509
H 2.527 -6.099 -0.830
C -1.878 1.715 -0.026
H -2.846 0.893 1.779
C 1.346 -2.188 3.539
H 0.976 1.164 -2.023
H -0.866 3.580 0.366
H 1.365 -1.945 4.584
H -2.809 1.426 -0.518
C -1.838 3.239 -0.002
C 0.647 -1.642 2.500
N 0.045 0.358 0.328
C -0.477 2.579 -2.754
H 2.566 -5.098 -2.285
N 2.095 -3.199 2.984
H 0.600 -0.421 -0.003
C -2.169 3.909 -1.335

Structure: CCOc1nc(C(=O)[C@H]2C[C@H]3CCCCC[C@H]3N2)c[nH]1

34
C12H13FN6O2
C 2.487 -1.471 1.759
N 0.123 -1.131 0.614
H 2.483 -2.105 0.875
H -0.362 3.696 1.436
N -4.227 -2.202 -1.107
N -2.391 -1.690 -2.546
H -5.120 -1.861 -4.311
O 2.047 -0.148 1.378
C 1.245 2.455 0.666
H 1.076 4.581 0.908
C 2.335 2.516 -0.408
C 3.863 -1.315 2.349
H 3.839 -0.667 3.222
C -2.933 -1.950 -1.368
N -0.783 1.371 -0.133
H 1.733 2.322 1.634
H 4.550 -0.893 1.619
C -1.049 -0.888 0.002
C -4.980 -2.145 -2.159
H 2.995 3.362 -0.221
H -0.049 3.907 -0.280
C 0.424 3.737 0.685
N -3.191 -1.675 -3.617
C -1.964 -2.056 -0.216
H 2.938 1.609 -0.418
F -6.274 -2.355 -2.004
H 1.772 -1.882 2.470
H 4.239 -2.290 2.654
C -4.482 -1.887 -3.440
N -1.527 0.274 -0.383
C 0.851 -0.064 0.810
C 0.393 1.238 0.439
O -1.945 -3.036 0.483
H 1.884 2.645 -1.392

Structure: CCOc1nc(C(=O)c2nncc(F)n2)nnc1C(C)C